**Electron affinities of radicals (computed, gas phase, 298.15 K, machine-learned potential, ±3 kJ/mol)**

radical,anion,electron affinity (kJ/mol)
CC1(C(=O)O[CH]C(=O)C2CCCC2)CC(S)SC([N+](=O)[O-])C1,CC1(C(=O)O[CH-]C(=O)C2CCCC2)CC(S)SC([N+](=O)[O-])C1,268.3
CC1(C(=O)OCC(=O)C2CCCC2)CC([S])SC([N+](=O)[O-])C1,CC1(C(=O)OCC(=O)C2CCCC2)CC([S-])SC([N+](=O)[O-])C1,264.8
CS[CH]C(=O)Nc1cccc(C2CC2)c1,CS[CH-]C(=O)Nc1cccc(C2CC2)c1,207.6
CSCC(=O)[N]c1cccc(C2CC2)c1,CSCC(=O)[N-]c1cccc(C2CC2)c1,270.7